Isomers, calculated (gas phase, 298.15 K)

C11H22N2O4S3 (±0.013 eV)

isomer,ΔH relative to the lowest isomer listed (eV)
CS(=O)(=O)[C@H]1CCC[C@@H](NS(=O)(=O)[C@H]2CCCN2)CS1,0.084
CS(=O)(=O)[C@H]1CCC[C@@H](NS(=O)(=O)[C@@H]2CCCN2)CS1,0.055
CS(=O)(=O)[C@H]1CCC[C@H](NS(=O)(=O)[C@H]2CCCN2)CS1,0.028
CS(=O)(=O)[C@H]1CCC[C@H](NS(=O)(=O)[C@@H]2CCCN2)CS1,0.000

C6H10N2O4 (±0.01 eV)

isomer,ΔH relative to the lowest isomer listed (eV)
O=[N+]([O-])[C@@H]1CC[C@H]([N+](=O)[O-])CC1,0.079
O=[N+]([O-])[C@@H]1CC[C@@H]([N+](=O)[O-])CC1,0.000

C13H22N2O2S (±0.012 eV)

isomer,ΔH relative to the lowest isomer listed (eV)
CSC1(C[C@H]2CC[C@H]2/C=N/OC(N)=O)CCCC1,0.142
CSC1(C[C@H]2CC[C@H]2/C=N\OC(N)=O)CCCC1,0.135
CSC1(C[C@H]2CC[C@@H]2/C=N\OC(N)=O)CCCC1,0.033
CSC1(C[C@H]2CC[C@@H]2/C=N/OC(N)=O)CCCC1,0.000

CH3FN2O2 (±0.013 eV)

isomer,ΔH relative to the lowest isomer listed (eV)
O=C(NO)NF,1.180
NN(F)C(=O)O,0.000

C11H22Si (±0.01 eV)

isomer,ΔH relative to the lowest isomer listed (eV)
CC(C)/C=C(\C1CC1)[Si](C)(C)C,0.008
CC(C)/C=C(/C1CC1)[Si](C)(C)C,0.000

C14H20ClN3O2S (±0.04 eV)

isomer,ΔH relative to the lowest isomer listed (eV)
NN(CO)[C@H]1[C@@H](/C=C/c2ccoc2)CS[C@H]2NCC[C@]21Cl,2.816
C=Cc1ccc([C@](O)(Cl)CN[C@@H]2SNC[C@H]2CO)c(N)c1,1.152
C[C@H]1C[C@]2(C(=O)O[C@@H]3NCCCS3)NC[C@@H](C#N)C[C@]12Cl,0.936
CC(=O)N[C@H](C)O[C@H]1[C@H](CSc2cnccn2)CC[C@@H]1Cl,0.000